Computed conformers (gas phase, atoms numbered as in the SMILES, hydrogens last, machine-learned potential, ±0.4 kJ/mol):

CC(C)(C)C[C@](N)(O)c1ccc(N)cc1:

conformer	shape	ΔE (kJ/mol)
1	C1-C2-C5-C6 53°; C2-C5-C6-N7 -70°; C5-C6-N7-H27 -175°; C5-C6-O8-H29 -171°; C5-C6-C9-C10 71°	0.00
2	C1-C2-C5-C6 71°; C2-C5-C6-N7 179°; C5-C6-N7-H27 48°; C5-C6-O8-H29 75°; C5-C6-C9-C10 115°	4.03
3	C1-C2-C5-C6 50°; C2-C5-C6-N7 172°; C5-C6-N7-H27 176°; C5-C6-O8-H29 -53°; C5-C6-C9-C10 -57°	8.20
4	C1-C2-C5-C6 171°; C2-C5-C6-N7 54°; C5-C6-N7-H27 172°; C5-C6-O8-H29 -39°; C5-C6-C9-C10 -67°	10.85
5	C1-C2-C5-C6 -165°; C2-C5-C6-N7 76°; C5-C6-N7-H27 178°; C5-C6-O8-H29 63°; C5-C6-C9-C10 -77°	11.81

CC(C)[C@](N)(O)CC(N)=O:

conformer	shape	ΔE (kJ/mol)
1	C1-C2-C4-N5 -57°; C2-C4-N5-H18 -171°; C2-C4-O6-H20 -175°; C2-C4-C7-C8 -179°; C4-C7-C8-N9 154°; hydrogen bond O6-H···O10 1.97 Å	0.00
2	C1-C2-C4-N5 -68°; C2-C4-N5-H18 -176°; C2-C4-O6-H20 -73°; C2-C4-C7-C8 59°; C4-C7-C8-N9 -144°; hydrogen bond O6-H···O10 1.93 Å	1.26
3	C1-C2-C4-N5 -60°; C2-C4-N5-H18 -54°; C2-C4-O6-H20 -89°; C2-C4-C7-C8 71°; C4-C7-C8-N9 -138°; hydrogen bond O6-H···O10 1.86 Å	6.54
4	C1-C2-C4-N5 59°; C2-C4-N5-H18 -56°; C2-C4-O6-H20 -65°; C2-C4-C7-C8 -48°; C4-C7-C8-N9 -58°; hydrogen bond N9-H···N5 2.14 Å	6.73

CC(C)[C@](N)(O)C[C@H]1CO1:

conformer	shape	ΔE (kJ/mol)
1	C1-C2-C4-N5 180°; C2-C4-N5-H18 -53°; C2-C4-O6-H20 -166°; C2-C4-C7-C8 -170°; C4-C7-C8-C9 -126°; hydrogen bond O6-H···O10 2.03 Å	0.00
2	C1-C2-C4-N5 -62°; C2-C4-N5-H18 -174°; C2-C4-O6-H20 -161°; C2-C4-C7-C8 -174°; C4-C7-C8-C9 -127°; hydrogen bond O6-H···O10 1.99 Å	1.04
3	C1-C2-C4-N5 59°; C2-C4-N5-H18 56°; C2-C4-O6-H20 79°; C2-C4-C7-C8 -55°; C4-C7-C8-C9 -140°	6.50
4	C1-C2-C4-N5 60°; C2-C4-N5-H18 -71°; C2-C4-O6-H20 -161°; C2-C4-C7-C8 -175°; C4-C7-C8-C9 -132°; hydrogen bond O6-H···O10 1.98 Å	7.28
5	C1-C2-C4-N5 53°; C2-C4-N5-H18 -63°; C2-C4-O6-H20 -66°; C2-C4-C7-C8 -58°; C4-C7-C8-C9 102°	10.48

CC(C)[C@](N)(O)C[C@@H]1CO1:

conformer	shape	ΔE (kJ/mol)
1	C1-C2-C4-N5 -66°; C2-C4-N5-H18 -180°; C2-C4-O6-H20 -80°; C2-C4-C7-C8 51°; C4-C7-C8-C9 127°; hydrogen bond O6-H···O10 1.99 Å	0.00
2	C1-C2-C4-N5 56°; C2-C4-N5-H18 169°; C2-C4-O6-H20 163°; C2-C4-C7-C8 161°; C4-C7-C8-C9 135°; hydrogen bond N5-H···O10 2.20 Å	3.20
3	C1-C2-C4-N5 -66°; C2-C4-N5-H18 -67°; C2-C4-O6-H20 162°; C2-C4-C7-C8 161°; C4-C7-C8-C9 132°; hydrogen bond N5-H···O10 2.20 Å	4.56
4	C1-C2-C4-N5 179°; C2-C4-N5-H18 -176°; C2-C4-O6-H20 -60°; C2-C4-C7-C8 -54°; C4-C7-C8-C9 157°	6.69
5	C1-C2-C4-N5 -70°; C2-C4-N5-H18 -60°; C2-C4-O6-H20 -86°; C2-C4-C7-C8 59°; C4-C7-C8-C9 123°; hydrogen bond O6-H···O10 1.99 Å	7.45